Geometry and vibrations, computed (isolated molecules, Å, at the energy minimum)

O=S(=O)(c1ccccc1)[C@H]1CC[C@H]2CC[C@H]3CCCC[C@@H]3N[C@@H]2C1, C20H29NO2S:

Vibrational wavenumbers, cm⁻¹: 19, 29, 40, 57, 66, 85, 138, 141, 180, 196, 206, 227, 241, 265, 272, 296, 307, 313, 332, 355, 356, 377, 402, 408, 434, 444, 451, 470, 489, 498, 520, 550, 575, 576, 598, 622, 667, 703, 727, 742, 774, 783, 787, 810, 829, 856, 865, 866, 880, 896, 905, 925, 951, 961, 963, 980, 986, 998, 1007, 1014, 1016, 1045, 1058, 1062, 1073, 1090, 1097, 1101, 1106, 1113, 1114, 1122, 1135, 1142, 1158, 1172, 1173, 1176, 1181, 1191, 1196, 1201, 1245, 1250, 1253, 1274, 1278, 1288, 1310, 1313, 1324, 1326, 1335, 1338, 1343, 1348, 1356, 1361, 1364, 1372, 1377, 1379, 1384, 1387, 1390, 1391, 1396, 1405, 1416, 1433, 1480, 1484, 1488, 1491, 1491, 1494, 1494, 1496, 1501, 1507, 1514, 1516, 1631, 1636, 2938, 2953, 2984, 3000, 3010, 3014, 3015, 3020, 3023, 3026, 3028, 3031, 3040, 3053, 3056, 3061, 3065, 3070, 3074, 3078, 3080, 3084, 3092, 3186, 3195, 3201, 3208, 3213, 3497
Zero-point energy: 1227.9 kJ/mol
Entropy at 298.15 K (vibrations below 60 cm^-1 counted as 60): 619.3 J/(mol K)
Rotational constants (GHz): 0.632, 0.101, 0.095

53
O=S(=O)(c1ccccc1)[C@H]1CC[C@H]2CC[C@H]3CCCC[C@@H]3N[C@@H]2C1
H -2.407 -0.927 0.309
H -6.261 -1.853 -0.175
H 6.616 -2.019 0.057
H -4.139 0.991 -1.252
S 2.435 -0.056 1.622
H -5.033 -1.120 -2.230
H -4.396 1.203 1.144
C -3.556 0.065 -1.199
H 1.273 -1.206 -1.093
H 8.018 -0.280 1.114
C 2.266 0.709 -1.046
H 6.972 1.538 2.421
C 0.517 1.580 0.574
C -4.542 -1.102 -1.255
C -3.901 0.234 1.268
C -2.867 0.063 0.164
O 2.131 0.517 2.904
C 1.976 1.163 0.384
C 1.214 -0.244 -1.604
C -5.585 -0.997 -0.146
H 1.427 -0.423 -2.660
H 0.373 2.527 0.047
C -1.217 -0.593 -2.150
H 0.326 1.763 1.633
C 6.942 -0.239 1.213
H -1.319 -1.531 -1.595
H 3.264 0.273 -1.113
N -1.828 1.092 0.249
H -2.395 1.096 -2.694
C 4.770 -1.168 0.741
H -3.992 -2.045 -1.160
H -4.429 -1.835 1.460
C 4.973 0.845 2.081
H -6.194 -0.105 -0.322
H -5.687 -0.737 1.997
O 1.913 -1.347 1.270
C -2.578 0.066 -2.384
H 2.282 1.615 -1.659
C -0.200 0.317 -1.461
H -0.800 -0.864 -3.124
H -0.345 -0.385 0.548
C 4.194 -0.133 1.469
H -3.399 0.246 2.239
H 2.622 2.003 0.647
C 6.154 -1.217 0.616
H 4.136 -1.923 0.300
H -1.851 1.488 1.181
H -3.072 -0.424 -3.227
H 4.498 1.618 2.668
C -4.931 -0.891 1.227
C 6.355 0.789 1.947
C -0.482 0.571 0.020
H -0.241 1.292 -1.965

O=S(=O)(c1ccccc1)[C@H]1CC[C@H]2CC[C@@H]3CCCC[C@H]3N[C@H]2C1, C20H29NO2S:

Vibrational wavenumbers, cm⁻¹: 24, 26, 50, 60, 81, 100, 114, 145, 171, 184, 214, 219, 233, 251, 277, 298, 308, 316, 334, 353, 359, 376, 403, 412, 417, 450, 456, 477, 497, 518, 532, 546, 563, 575, 591, 622, 631, 696, 706, 739, 754, 778, 787, 798, 844, 855, 869, 873, 881, 907, 918, 950, 954, 955, 979, 982, 990, 1000, 1014, 1017, 1018, 1043, 1046, 1064, 1069, 1079, 1094, 1097, 1103, 1115, 1123, 1133, 1135, 1146, 1151, 1161, 1172, 1176, 1180, 1191, 1196, 1218, 1231, 1238, 1264, 1278, 1284, 1285, 1295, 1312, 1318, 1325, 1326, 1330, 1337, 1343, 1350, 1358, 1365, 1371, 1372, 1377, 1381, 1384, 1390, 1390, 1402, 1404, 1409, 1418, 1478, 1479, 1484, 1491, 1491, 1492, 1496, 1503, 1507, 1509, 1514, 1516, 1630, 1636, 2904, 2926, 2994, 3000, 3008, 3008, 3011, 3019, 3020, 3024, 3028, 3040, 3050, 3051, 3054, 3057, 3064, 3071, 3076, 3080, 3082, 3099, 3104, 3186, 3197, 3204, 3212, 3215, 3512
Zero-point energy: 1227.3 kJ/mol
Entropy at 298.15 K (vibrations below 60 cm^-1 counted as 60): 619.3 J/(mol K)
Rotational constants (GHz): 0.463, 0.115, 0.105

53
O=S(=O)(c1ccccc1)[C@H]1CC[C@H]2CC[C@@H]3CCCC[C@H]3N[C@H]2C1
H -1.539 2.931 -4.216
H 2.386 0.639 -0.671
H -1.298 1.163 -0.071
H 0.551 5.890 -1.916
H 3.413 -0.395 1.172
C 2.733 -2.584 2.623
C -1.993 3.016 -2.125
C -0.152 -2.794 2.925
H 3.698 -2.131 2.865
C -1.321 3.417 -3.276
H -1.382 -1.193 1.718
H 1.999 -2.498 4.642
C -2.169 0.212 -1.822
H 0.122 4.780 -4.082
C 2.506 -0.886 0.813
H 1.152 0.299 -2.811
H 0.915 -4.654 2.780
C 0.774 -3.851 3.509
C 2.128 -3.245 3.853
N -0.480 -1.033 1.288
H 1.040 -1.471 -1.279
O -4.096 1.835 -1.165
H 2.930 -3.350 1.865
H -0.350 -2.027 3.682
O -3.553 1.549 -3.581
C -0.685 -0.882 -0.143
H 0.316 -4.300 4.391
H 2.800 -4.010 4.243
H 1.237 0.864 0.637
C 1.693 0.111 -0.010
C -0.166 5.083 -1.975
C -0.402 4.456 -3.195
C -0.984 0.004 -2.780
C 0.328 0.369 -2.100
H -2.350 3.347 -0.038
C -0.858 4.689 -0.834
H 0.292 1.412 -1.772
H 2.841 -1.687 0.143
H -1.134 0.571 -3.698
C -1.733 0.204 -0.359
H -0.686 5.192 0.106
H 0.542 -2.849 0.898
S -3.131 1.668 -2.214
H 1.643 -0.738 2.766
H -2.924 -0.563 -1.985
H -1.115 -3.236 2.655
C -1.782 3.653 -0.905
H -0.959 -1.048 -3.074
H -1.075 -1.816 -0.583
H -2.599 0.041 0.282
C 0.436 -2.099 1.700
C 1.817 -1.520 2.017
C 0.625 -0.534 -0.894

O=S(=O)(c1ccccc1)[C@H]1CC[C@H]2CNCO[C@@H]21, C13H17NO3S:

Vibrational wavenumbers, cm⁻¹: 18, 37, 48, 66, 114, 174, 179, 204, 234, 241, 266, 316, 341, 377, 394, 406, 411, 456, 476, 517, 529, 558, 604, 619, 622, 651, 700, 727, 747, 774, 795, 862, 869, 893, 935, 944, 949, 964, 972, 996, 1013, 1015, 1019, 1041, 1045, 1090, 1096, 1098, 1115, 1125, 1136, 1167, 1176, 1182, 1187, 1188, 1196, 1237, 1243, 1256, 1281, 1309, 1326, 1332, 1340, 1341, 1344, 1356, 1365, 1385, 1395, 1418, 1425, 1481, 1491, 1493, 1505, 1506, 1512, 1516, 1633, 1637, 2950, 3005, 3014, 3031, 3051, 3080, 3092, 3099, 3111, 3134, 3145, 3186, 3195, 3202, 3210, 3214, 3530
Zero-point energy: 767.1 kJ/mol
Entropy at 298.15 K (vibrations below 60 cm^-1 counted as 60): 518.8 J/(mol K)
Rotational constants (GHz): 0.578, 0.345, 0.249

35
O=S(=O)(c1ccccc1)[C@H]1CC[C@H]2CNCO[C@@H]21
C -1.320 -0.290 0.631
H -1.146 0.140 1.617
C -2.351 -1.455 0.662
H -0.036 -2.340 1.680
H -1.937 -3.614 0.716
H 1.117 -4.145 0.402
C 2.242 -1.031 -0.041
C -0.619 2.189 -0.432
H -1.657 -2.859 -0.852
C -0.045 -0.927 0.100
H 0.795 4.602 1.460
C 0.245 2.192 -1.521
H -3.200 -1.257 0.011
O -3.047 1.625 0.318
H 0.061 1.521 -2.348
H 2.176 -0.962 -1.132
H -2.733 -1.565 1.674
C 1.320 3.073 -1.524
C 0.642 3.925 0.633
H -0.088 -0.939 -1.001
H 2.359 4.612 -0.452
C 1.045 -3.129 0.015
N 2.293 -2.419 0.318
H 2.501 -2.504 1.304
H 3.139 -0.528 0.306
O 1.142 -0.299 0.517
C 1.520 3.931 -0.447
H 0.947 -3.197 -1.072
C -0.438 3.051 0.644
H 1.998 3.091 -2.365
O -2.131 0.513 -1.713
C -0.135 -2.365 0.588
H -1.142 3.042 1.464
S -1.946 1.033 -0.386
C -1.569 -2.715 0.227